## Bond dissociation enthalpies of c1cncc(OCC2CCCN2)c1, calculated (isolated molecules, 298.15 K, ±0.6 kcal/mol)

bond: radicals formed; bond dissociation enthalpy (kcal/mol)
C-H: [c]1cncc(OCC2CCCN2)c1 + [H]; 112.6
C-H: [c]1ccncc1OCC1CCCN1 + [H]; 112.1
C-H: [c]1ccc(OCC2CCCN2)cn1 + [H]; 108.1
C-H: [c]1ncccc1OCC1CCCN1 + [H]; 105.7
C-O: [c]1cccnc1 + [O]CC1CCCN1; 102.0
C-H: [CH]1CCNC1COc1cccnc1 + [H]; 97.9
C-H: [CH]1CNC(COc2cccnc2)C1 + [H]; 97.7
C-H: [CH](Oc1cccnc1)C1CCCN1 + [H]; 97.6
N-H: c1cncc(OCC2CCC[N]2)c1 + [H]; 93.6
C-H: [CH]1CCC(COc2cccnc2)N1 + [H]; 91.0
C-H: c1cncc(OC[C]2CCCN2)c1 + [H]; 90.2
C-C: [CH2]Oc1cccnc1 + [CH]1CCCN1; 81.7
C-O: [O]c1cccnc1 + [CH2]C1CCCN1; 69.1